Reaction energies, calculated (isolated molecules, 298.15 K, machine-learned potential, ±0.04 eV)

{"reaction": "C=Cc1cccc(C(=O)NCC2CC2)c1 + nitric acid (O[N+](=O)[O-]) → C=Cc1cccc(C(=O)NCC2CC2)c1[N+](=O)[O-] + water (O)", "type": "nitration of the aromatic ring with nitric acid", "reaction_enthalpy_ev": -1.051, "gibbs_energy_of_reaction_ev": -0.980}
{"reaction": "C=Cc1cccc(C(=O)NCC2CC2)c1 + bromine (BrBr) → O=C(NCC1CC1)c1cccc(C(Br)CBr)c1", "type": "addition of bromine to the C=C bond", "reaction_enthalpy_ev": -1.150, "gibbs_energy_of_reaction_ev": -0.619}
{"reaction": "C=Cc1cccc(C(=O)NCC2CC2)c1 + nitric acid (O[N+](=O)[O-]) → C=Cc1cc(C(=O)NCC2CC2)cc([N+](=O)[O-])c1 + water (O)", "type": "nitration of the aromatic ring with nitric acid", "reaction_enthalpy_ev": -1.320, "gibbs_energy_of_reaction_ev": -1.259}
{"reaction": "C=Cc1cccc(C(=O)NCC2CC2)c1 + water (O) → O=C(NCC1CC1)c1cccc(CCO)c1", "type": "addition of water to the C=C bond", "reaction_enthalpy_ev": -0.317, "gibbs_energy_of_reaction_ev": 0.174}
{"reaction": "C=Cc1cccc(C(=O)NCC2CC2)c1 + hydrogen bromide (Br) → O=C(NCC1CC1)c1cccc(CCBr)c1", "type": "addition of hydrogen bromide to the C=C bond", "reaction_enthalpy_ev": -0.654, "gibbs_energy_of_reaction_ev": -0.176}
{"reaction": "C=Cc1cccc(C(=O)NCC2CC2)c1 + hydrogen chloride (Cl) → CC(Cl)c1cccc(C(=O)NCC2CC2)c1", "type": "addition of hydrogen chloride to the C=C bond", "reaction_enthalpy_ev": -0.629, "gibbs_energy_of_reaction_ev": -0.157}
{"reaction": "C=Cc1cccc(C(=O)NCC2CC2)c1 + chlorine (ClCl) → C=Cc1cc(Cl)cc(C(=O)NCC2CC2)c1 + hydrogen chloride (Cl)", "type": "chlorination of the aromatic ring", "reaction_enthalpy_ev": -1.264, "gibbs_energy_of_reaction_ev": -1.237}
{"reaction": "C=Cc1cccc(C(=O)NCC2CC2)c1 + hydrogen ([H][H]) → C=Cc1cccc(C(=O)NCC(C)C)c1", "type": "opening of the three-membered ring with hydrogen", "reaction_enthalpy_ev": -1.654, "gibbs_energy_of_reaction_ev": -1.305}